Bond strengths (computed, isolated molecules, 298.15 K, machine-learned potential, ±0.02 eV):

**O=C(O)CCC(=O)CBr**

bond,radicals formed,bond dissociation enthalpy (eV)
C-Br,[CH2]C(=O)CCC(=O)O + [Br],2.751
C-C,[CH2]C(=O)O + [CH2]C(=O)CBr,3.565
C-C,O=[C]CCC(=O)O + [CH2]Br,3.610
C-C,[CH2]CC(=O)O + O=[C]CBr,3.701
C-H,O=C(O)CCC(=O)[CH]Br + [H],3.983
C-H,O=C(O)C[CH]C(=O)CBr + [H],4.075
C-C,O=[C]O + [CH2]CC(=O)CBr,4.121
C-H,O=C(O)[CH]CC(=O)CBr + [H],4.186
C-O,O=[C]CCC(=O)CBr + [OH],4.798
O-H,[O]C(=O)CCC(=O)CBr + [H],4.820

**O=C(O)CCC(=O)CCO**

bond,radicals formed,bond dissociation enthalpy (eV)
C-C,[CH2]C(=O)O + [CH2]C(=O)CCO,3.509
C-C,[CH2]C(=O)CCC(=O)O + [CH2]O,3.582
C-C,[CH2]CC(=O)O + O=[C]CCO,3.706
C-C,O=[C]CCC(=O)O + [CH2]CO,3.767
C-H,O=C(O)C[CH]C(=O)CCO + [H],4.017
C-H,O=C(O)CCC(=O)[CH]CO + [H],4.039
C-C,O=[C]O + [CH2]CC(=O)CCO,4.048
C-H,O=C(O)CCC(=O)C[CH]O + [H],4.058
C-H,O=C(O)[CH]CC(=O)CCO + [H],4.118
C-O,[CH2]CC(=O)CCC(=O)O + [OH],4.125
O-H,[O]CCC(=O)CCC(=O)O + [H],4.611
C-O,O=[C]CCC(=O)CCO + [OH],4.748
O-H,[O]C(=O)CCC(=O)CCO + [H],4.764

**O=CCC(=O)CC=O**

bond,radicals formed,bond dissociation enthalpy (eV)
C-C,[CH]=O + [CH2]C(=O)CC=O,3.326
C-C,[CH2]C=O + O=[C]CC=O,3.326
C-H,O=[C]CC(=O)CC=O + [H],3.881
C-H,O=C[CH]C(=O)CC=O + [H],3.915

**O=CCC(=O)CCO**

bond,radicals formed,bond dissociation enthalpy (eV)
C-C,[CH]=O + [CH2]C(=O)CCO,3.291
C-C,[CH2]C=O + O=[C]CCO,3.302
C-C,[CH2]C(=O)CC=O + [CH2]O,3.592
C-C,O=[C]CC=O + [CH2]CO,3.766
C-H,O=[C]CC(=O)CCO + [H],3.870
C-H,O=C[CH]C(=O)CCO + [H],3.901
C-H,O=CCC(=O)[CH]CO + [H],4.062
C-H,O=CCC(=O)C[CH]O + [H],4.128
C-O,[CH2]CC(=O)CC=O + [OH],4.162
O-H,[O]CCC(=O)CC=O + [H],4.666